Isomers of C12H13F3N2O, calculated (gas phase, 298.15 K, ±0.3 kcal/mol)

| isomer | relative enthalpy (kcal/mol) |
| --- | --- |
| FC(F)(F)O[C@@H]1CN[C@H](/C=N\c2ccccc2)C1 | 4.0 |
| FC(F)(F)O[C@@H]1CN[C@@H](/C=N\c2ccccc2)C1 | 3.2 |
| FC(F)(F)O[C@@H]1CN[C@H](/C=N/c2ccccc2)C1 | 0.8 |
| FC(F)(F)O[C@@H]1CN[C@@H](/C=N/c2ccccc2)C1 | 0.0 |